Binding of pairs of molecules, calculated (gas phase, best geometry found, against the relaxed molecules far apart, ±0.1 kcal/mol):

| pair | interaction energy (kcal/mol) | closest contact |
| --- | --- | --- |
| N#C[C@@H](O)CN with benzene, c1ccccc1 | -5.7 | H···C 2.55 Å |
| fluorobenzene, Fc1ccccc1 with nitrogen, N#N | -1.4 | C···N 3.49 Å |
| O=CC(=O)F with hydrogen bromide, Br | -3.1 | O···H 2.17 Å |
| O=C(O)/C=C/Cl with toluene, Cc1ccccc1 | -6.3 | H···C 2.40 Å |
| methane, C with dimethyl ether, COC | -1.2 | H···O 2.62 Å |
| ethylene, C=C with benzene, c1ccccc1 | -2.2 | H···C 2.96 Å |
| CC(=C=O)CN with trimethylamine, CN(C)C | -6.3 | H···N 2.15 Å |
| N/C=C/B(O)O with ethylene, C=C | -2.6 | H···C 2.67 Å |
| C#CCC#N with methanol, CO | -5.2 | H···O 2.50 Å |
| C#CCC with dimethyl ether, COC | -3.0 | H···O 2.46 Å |
| NC/C=C/CCl with ethylene, C=C | -3.1 | H···H 2.67 Å |
| C=CCB(O)O with c1cnc[nH]1 | -9.8 | H···N 1.82 Å |

24
N#C[C@@H](O)CN and c1ccccc1, interaction energy -5.7 kcal/mol
N -1.9270 0.0297 -2.3625
C -0.8244 0.3248 -2.5478
C 0.6041 0.6763 -2.7487
O 0.7614 2.0533 -2.9433
C 1.4255 0.2115 -1.5436
N 1.1223 1.0948 -0.4252
H 0.9391 0.1659 -3.6507
H 0.8017 2.4162 -2.0450
H 1.2325 -0.8456 -1.3430
H 2.4741 0.3312 -1.8101
H 1.8852 1.1150 0.2347
H 0.3057 0.7706 0.0798
C 0.3570 -1.1071 2.5214
C -0.3207 0.0622 2.8522
C -1.4131 0.4723 2.0921
C -1.8241 -0.2831 0.9977
C -1.1458 -1.4540 0.6680
C -0.0577 -1.8667 1.4306
H 1.2022 -1.4282 3.1141
H -0.0013 0.6506 3.7009
H -1.9391 1.3812 2.3477
H -2.6565 0.0401 0.3897
H -1.4661 -2.0323 -0.1870
H 0.4650 -2.7789 1.1779

14
Fc1ccccc1 and N#N, interaction energy -1.4 kcal/mol
F 0.9706 -2.4967 -0.5051
C 0.2875 -1.3825 -0.1935
C 0.3472 -0.9079 1.1039
C -0.3578 0.2494 1.4165
C -1.1029 0.9051 0.4423
C -1.1420 0.4039 -0.8544
C -0.4416 -0.7514 -1.1846
H 0.9376 -1.4334 1.8393
H -0.3183 0.6399 2.4229
H -1.6464 1.8045 0.6912
H -1.7154 0.9131 -1.6153
H -0.4508 -1.1591 -2.1840
N 2.4248 1.6468 -0.1530
N 2.2075 1.5683 -1.2261

8
O=CC(=O)F and Br, interaction energy -3.1 kcal/mol
O -2.2766 -0.1026 0.6244
C -1.1092 0.0386 0.3941
C -0.3526 -0.8860 -0.5544
O 0.8076 -0.8023 -0.7898
F -1.1232 -1.8097 -1.0997
H -0.4784 0.8231 0.8318
Br 2.4217 1.9718 0.6394
H 2.1107 0.7672 -0.0458